Computed bonds broken and formed (isolated molecules, 298.15 K, bond dissociation enthalpies in kJ/mol, machine-learned potential, ±2 kJ/mol)

CC1CCC(F)C1 + chloromethane (CCl) -> CCC1CCC(F)C1 + hydrogen chloride (Cl)
Broken: C-H in CC1CCC(F)C1 424.5, C-Cl in chloromethane (CCl) 349.7
Formed: C-C in CCC1CCC(F)C1 373.6, H-Cl in hydrogen chloride (Cl) 431.1
ΔH = 774.2 - 804.7 = -30.5 kJ/mol

CCc1cnccc1S + chloromethane (CCl) -> methane (C) + CCc1cnc(Cl)cc1S
Broken: H-C in CCc1cnccc1S 449.7, C-Cl in chloromethane (CCl) 349.7
Formed: H-C in methane (C) 438.0, C-Cl in CCc1cnc(Cl)cc1S 389.0
ΔH = 799.4 - 827.0 = -27.6 kJ/mol